Relaxed molecules: calculated positions (Å); atoms in the order of the SMILES, hydrogens last

N=C=NCc1ccc(C(F)(F)F)cc1

Positions:
N1 0.748 2.365 -2.671
C2 0.389 1.212 -2.899
N3 -0.094 0.152 -3.247
C4 -0.626 -0.885 -2.366
C5 -0.393 -0.629 -0.903
C6 0.505 -1.406 -0.180
C7 0.737 -1.153 1.169
C8 0.069 -0.110 1.791
C9 0.284 0.188 3.246
F10 -0.846 0.036 3.950
F11 0.684 1.453 3.435
F12 1.205 -0.606 3.798
C13 -0.829 0.682 1.078
C14 -1.057 0.419 -0.262
H15 1.733 2.522 -2.514
H16 -1.694 -0.961 -2.573
H17 -0.174 -1.830 -2.661
H18 1.024 -2.218 -0.670
H19 1.430 -1.762 1.729
H20 -1.344 1.492 1.572
H21 -1.751 1.035 -0.819

C[S@](=O)[C@H](N[Si](C)(C)C)C(=O)O

Positions:
C1 0.650 -2.424 -1.512
S2 1.929 -2.061 -0.320
O3 1.967 -3.236 0.618
C4 0.994 -0.762 0.601
N5 0.800 0.388 -0.216
Si6 -0.748 1.206 -0.250
C7 -1.965 0.109 -1.140
C8 -1.377 1.537 1.472
C9 -0.454 2.788 -1.176
C10 1.736 -0.464 1.916
O11 1.968 0.666 2.251
O12 2.068 -1.516 2.653
H13 1.044 -3.193 -2.171
H14 0.429 -1.516 -2.068
H15 -0.224 -2.794 -0.978
H16 0.052 -1.259 0.857
H17 1.575 1.028 -0.085
H18 -1.667 -0.069 -2.173
H19 -2.950 0.578 -1.152
H20 -2.078 -0.860 -0.649
H21 -0.662 2.134 2.037
H22 -1.540 0.610 2.025
H23 -2.329 2.072 1.444
H24 -1.379 3.362 -1.257
H25 -0.089 2.596 -2.185
H26 0.276 3.414 -0.663
H27 1.976 -2.339 2.120

CC/C=C\COOC

Positions:
C1 2.225 0.613 -0.210
C2 1.661 -0.798 -0.052
C3 0.667 -0.854 1.066
C4 -0.644 -1.098 0.983
C5 -1.404 -1.394 -0.270
O6 -2.232 -0.306 -0.674
O7 -1.319 0.730 -1.131
C8 -1.628 1.866 -0.352
H9 2.671 0.960 0.722
H10 1.431 1.306 -0.485
H11 2.990 0.646 -0.984
H12 1.211 -1.116 -0.991
H13 2.478 -1.490 0.165
H14 1.072 -0.632 2.049
H15 -1.236 -1.055 1.889
H16 -2.122 -2.198 -0.107
H17 -0.754 -1.673 -1.098
H18 -2.673 2.148 -0.476
H19 -1.408 1.689 0.701
H20 -0.986 2.656 -0.742

C=CCC/C(CO)=N\C

Positions:
C1 -1.789 -2.746 -0.051
C2 -0.527 -2.572 0.343
C3 0.254 -1.297 0.259
C4 -0.503 -0.118 -0.349
C5 0.377 1.102 -0.427
C6 1.020 1.367 -1.764
O7 1.899 2.452 -1.727
N8 0.667 1.913 0.508
C9 0.121 1.756 1.840
H10 -2.272 -3.707 0.050
H11 -2.373 -1.946 -0.482
H12 0.005 -3.416 0.767
H13 1.164 -1.479 -0.322
H14 0.600 -1.028 1.261
H15 -1.400 0.092 0.234
H16 -0.831 -0.376 -1.358
H17 0.224 1.542 -2.496
H18 1.547 0.459 -2.081
H19 1.829 2.789 -0.820
H20 -0.326 2.700 2.145
H21 -0.625 0.965 1.939
H22 0.939 1.549 2.528